**Enthalpies of isomers (calculated, isolated molecules, 298.15 K)**

C7H11ClO (±0.008 eV)

isomer	ΔH relative to the lowest isomer listed (eV)
C=CC[C@H](O)/C=C/CCl	0.000
C=CC[C@H](O)/C=C\CCl	0.063

C11H14ClN5O5 (±0.014 eV)

isomer	ΔH relative to the lowest isomer listed (eV)
CC(=O)[C@H]1CC[C@H](N)[C@@H]1NC(=O)c1onnc1[C@H](Cl)[N+](=O)[O-]	0.000
CC(=O)[C@H]1CC[C@H](N)[C@@H]1NC(=O)c1onnc1[C@@H](Cl)[N+](=O)[O-]	0.015
CC(=O)[C@H]1CC[C@H](N)[C@H]1NC(=O)c1onnc1[C@@H](Cl)[N+](=O)[O-]	0.063
CC(=O)[C@H]1CC[C@H](N)[C@H]1NC(=O)c1onnc1[C@H](Cl)[N+](=O)[O-]	0.066

C7H10N2O2 (±0.02 eV)

isomer	ΔH relative to the lowest isomer listed (eV)
CC(=O)NCC(=O)CCC#N	0.000
CN(CC=O)C(=O)CCC#N	0.615
CC(=O)NCC#CCC(N)=O	0.772
N#CCCC(=O)C(=O)CCN	0.816
CN(/C=C/CC#N)CC(=O)O	0.827
C=C[C@H](C=O)N/C=C\C(N)=O	1.004
C#CCC(=O)N(C)CC(N)=O	1.256
C#CCN(C)C(=O)CC(N)=O	1.292
CN(C)CC(=O)C(=O)CC#N	1.541
CN(C[C@H]1CO1)C(=O)CC#N	1.686
CN(CC#N)C(=O)C[C@H]1CO1	1.757
CC#C/C=C\N(C)C[N+](=O)[O-]	5.125

C10H21NOSi (±0.01 eV)

isomer	ΔH relative to the lowest isomer listed (eV)
CC(C)(C)CC(=O)/N=C\[Si](C)(C)C	0.000
CC(C)(C)CC(=O)/N=C/[Si](C)(C)C	0.009

C17H19N5O2 (±0.015 eV)

isomer	ΔH relative to the lowest isomer listed (eV)
Cc1ccncc1/C(=N/C(=N\O)[C@H]1CNCO1)Nc1ccccc1	0.000
Cc1ccncc1/C(=N\C(=N/O)[C@H]1CNCO1)Nc1ccccc1	0.015
Cc1ccncc1/C(=N/C(=N/O)[C@H]1CNCO1)Nc1ccccc1	0.046
Cc1ccncc1/C(=N\C(=N\O)[C@H]1CNCO1)Nc1ccccc1	0.115

C9H12ClNOS (±0.01 eV)

isomer	ΔH relative to the lowest isomer listed (eV)
C[S@](=O)CC[C@@H](Cl)c1ccncc1	0.000
C[S@](=O)CC[C@H](Cl)c1ccncc1	0.032